## Calculated isomers (gas phase, 298.15 K)

### C11H23NO (±0.2 kcal/mol)

isomer: enthalpy above the lowest of these (kcal/mol)
CC[C@@H]1CC[C@@H](CO)C[C@H](NC)C1: 0.0
CC[C@@H]1CC[C@H](CO)C[C@@H](NC)C1: 0.3
CC[C@@H]1CC[C@@H](CO)C[C@@H](NC)C1: 0.6
CC[C@@H]1CC[C@H](CO)C[C@H](NC)C1: 0.9

### C5H10N2O2 (±0.19 kcal/mol)

NC[C@@H]1C[C@H](N)C(=O)O1: 0.0
NC[C@@H]1C[C@@H](N)C(=O)O1: 0.7

### C13H10N2 (±0.2 kcal/mol)

C#CC/N=C/C=C/c1ccc(C#N)cc1: 0.0
C#CC/N=C\C=C\c1ccc(C#N)cc1: 2.8
C#CC/N=C/C=C\c1ccc(C#N)cc1: 3.0
C#CC/N=C\C=C/c1ccc(C#N)cc1: 6.0

### C4HF3N2O2S (±0.5 kcal/mol)

O=[N+]([O-])c1nc(C(F)(F)F)cs1: 0.0
O=[N+]([O-])c1csc(C(F)(F)F)n1: 0.7

### C16H25BrO5S2 (±0.3 kcal/mol)

CCc1ccc([C@@H](Br)S(C)(=O)=O)c(S(=O)(=O)[C@@H](OC)C(C)(C)C)c1: 0.0
CCc1ccc([C@@H](Br)S(C)(=O)=O)c(S(=O)(=O)[C@H](OC)C(C)(C)C)c1: 0.1

### C7H9BO4 (±0.5 kcal/mol)

O=C(O)[C@H]1C=C[C@@H](B(O)O)C=C1: 0.0
OB(O)[C@@H](O)/C=C/c1ccco1: 25.6
CC#CCC(=O)/C=C(\O)B(O)O: 36.3
C#CCCC(=O)C(=O)CB(O)O: 40.6
CC#CC(=O)CCC(=O)B(O)O: 43.8

### C7H11N (±0.18 kcal/mol)

C[C@@H]1CC[C@@H](C#N)C1: 0.0
C[C@@H]1CC[C@H](C#N)C1: 0.0

### C9H9F (±0.2 kcal/mol)

FC[C@@H]1C=CC2=CC=C[C@@H]21: 0.0
FC[C@@H]1C=CC2=CC=C[C@H]21: 0.5